## Isomers of C12H16N2O2, calculated (gas phase, 298.15 K, from a machine-learned potential, ±3 kJ/mol)

| isomer | enthalpy above the lowest of these (kJ/mol) |
| --- | --- |
| CC(C)c1cccc(NC(=O)CC(N)=O)c1 | 0.0 |
| CC(C)CC(=O)Nc1cccc(C(N)=O)c1 | 4.7 |
| CCc1cccc(NC(=O)CNC(C)=O)c1 | 19.8 |
| CCCC(=O)Nc1cccc(NC(C)=O)c1 | 23.2 |
| CC(=O)c1cc(C(C)(C)C)cc(C(N)=O)n1 | 26.2 |
| Cc1ccccc1O[C@H]1NCC[C@@H]1C(N)=O | 91.9 |
| CC(=O)Nc1cc(C(C)=O)cc(N(C)C)c1 | 106.9 |
| CC(=O)c1cccc(NC(=O)CN(C)C)c1 | 116.3 |
| CC(=O)CC(=O)Nc1cccc(N(C)C)c1 | 120.1 |
| O=C(OC1CCCCCC1)c1ccnnc1 | 214.8 |
| CC(C)(C)c1cc(C2CC2)cc([N+](=O)[O-])n1 | 441.9 |
| CO[C@H]1CCC[C@H](C#Cc2cnon2)CC1 | 563.5 |